Calculated conformers of N=C(CO)C(=O)O (isolated molecules, atoms numbered as in the SMILES, hydrogens last, machine-learned potential, ±0.1 kcal/mol)

| conformer | shape | relative energy (kcal/mol) |
| --- | --- | --- |
| 1 | N1-C2-C3-O4 0°; C2-C3-O4-H11 179°; N1-C2-C5-O6 -180°; C2-C5-O7-H12 0°; hydrogen bond O7-H···N1 2.01 Å | 0.00 |
| 2 | N1-C2-C3-O4 2°; C2-C3-O4-H11 95°; N1-C2-C5-O6 -180°; C2-C5-O7-H12 0°; hydrogen bond O7-H···N1 2.02 Å | 0.61 |
| 3 | N1-C2-C3-O4 0°; C2-C3-O4-H11 0°; N1-C2-C5-O6 1°; C2-C5-O7-H12 -180°; hydrogen bond O4-H···N1 2.04 Å | 1.20 |
| 4 | N1-C2-C3-O4 0°; C2-C3-O4-H11 -1°; N1-C2-C5-O6 -179°; C2-C5-O7-H12 180°; hydrogen bond O4-H···N1 2.04 Å | 1.65 |